Distorted molecules, calculated positions (pm) and forces (nN, ±0.014). Atoms in the order of the SMILES, hydrogens last

[N-]=[N+]=NC(=O)c1ncccc1O:

Energy above the relaxed shape: 1204 zJ

atom,x (pm),y (pm),z (pm),Fx (nN),Fy (nN),Fz (nN)
N1,108.4,-421.9,-209.8,-2.548,10.706,7.172
N2,75.9,-325.1,-140.0,0.236,-13.759,-5.808
N3,10.1,-253.7,-56.8,3.838,-0.507,-4.200
C4,64.2,-124.2,-99.0,-24.420,-3.071,27.862
O5,136.2,-96.8,-171.2,23.172,6.613,-24.190
C6,6.2,-18.9,-7.8,-2.714,-0.728,2.369
N7,-89.7,-59.4,94.2,2.012,2.224,-3.135
C8,-151.2,36.2,167.5,6.344,-5.488,-7.014
C9,-115.1,162.0,149.7,-2.809,11.432,4.751
C10,-23.0,211.1,66.0,5.891,0.396,-6.019
C11,51.6,115.0,-34.5,-37.931,-14.258,36.129
O12,125.3,151.6,-100.5,31.653,17.851,-28.122
H13,-218.9,4.8,230.5,-5.332,-2.372,5.189
H14,-170.5,248.1,221.5,2.377,-3.803,-3.035
H15,16.6,319.6,56.1,-1.915,-2.916,0.795
H16,175.1,83.8,-140.8,2.146,-2.319,-2.746

Bond to hydrogen, length, relaxed length, force on H away from its neighbour:
C8–H13 97.7 108.1 7.806
C9–H14 125.1 108.0 -5.414
C10–H15 115.9 107.9 -3.451
O12–H16 93.3 97.7 4.018

NC(=O)[C@H]1C[C@H]1/C=C\OC(F)(F)F:

Energy above the relaxed shape: 71 zJ

atom,x (pm),y (pm),z (pm),Fx (nN),Fy (nN),Fz (nN)
N1,-331.2,-86.1,13.5,-2.164,-3.181,1.170
C2,-236.4,-13.3,74.2,-1.020,1.878,-0.548
O3,-215.8,-19.6,192.4,0.824,-0.637,2.438
C4,-172.8,88.8,-11.4,0.723,-0.573,-2.828
C5,-100.4,203.3,50.9,0.629,-2.312,-1.435
C6,-18.7,89.4,-11.4,0.497,1.611,-1.543
C7,59.2,-0.7,73.3,2.935,-2.118,0.705
C8,178.4,-59.9,39.9,-5.670,4.310,-1.713
O9,226.8,-29.9,-87.5,1.816,-0.712,-0.014
C10,339.7,-97.0,-120.2,-2.778,-2.742,-2.871
F11,316.1,-232.7,-126.7,-0.061,1.361,0.254
F12,376.3,-61.8,-243.1,-0.056,0.511,0.842
F13,437.2,-83.3,-37.7,2.006,1.040,1.681
H14,-378.9,-162.1,65.7,1.294,1.768,-0.809
H15,-341.3,-89.1,-84.5,0.077,0.210,-1.308
H16,-215.5,98.7,-114.1,0.522,0.206,1.714
H17,-102.2,296.7,1.7,0.003,1.148,-0.624
H18,-102.3,202.2,155.8,-0.091,0.210,1.914
H19,28.5,111.3,-110.4,-1.014,-0.337,1.644
H20,23.6,-24.9,173.1,-0.164,0.184,-0.309
H21,232.2,-124.2,99.9,1.694,-1.826,1.640

Bond to hydrogen, length, relaxed length, force on H away from its neighbour:
N1–H14 103.8 100.4 -2.296
N1–H15 98.6 100.1 1.286
C4–H16 111.7 108.0 -1.758
C5–H17 105.6 107.8 1.306
C5–H18 104.9 107.9 1.913
C6–H19 111.8 108.0 -1.949
C7–H20 108.7 107.9 -0.271
C8–H21 103.1 107.9 2.977

[O-]/[O+]=C/OC(F)(F)F:

Energy above the relaxed shape: 173 zJ

atom,x (pm),y (pm),z (pm),Fx (nN),Fy (nN),Fz (nN)
O1,-111.6,177.2,-189.8,-0.027,0.264,-0.161
O2,-40.1,106.3,-90.7,-0.540,-0.645,-0.141
C3,-82.4,-8.3,-69.9,-5.427,-2.732,-3.428
O4,-26.7,-88.7,20.4,-0.288,-0.062,-0.222
C5,81.5,-43.5,95.1,0.135,0.041,0.106
F6,183.5,-13.8,17.5,-0.009,-0.002,0.000
F7,48.6,61.9,166.7,0.002,-0.002,-0.006
F8,113.9,-142.5,174.7,-0.021,0.025,-0.036
H9,-192.0,-60.6,-140.4,6.174,3.112,3.889

Bond to hydrogen, length, relaxed length, force on H away from its neighbour:
C3–H9 140.4 108.0 -7.931

COC(=O)C[C@H](OC(C)=O)C1CC1:

Energy above the relaxed shape: 206 zJ

atom,x (pm),y (pm),z (pm),Fx (nN),Fy (nN),Fz (nN)
C1,-208.4,369.8,-22.7,3.547,-1.690,-7.440
O2,-81.0,307.9,2.9,-2.713,-2.961,-0.858
C3,-83.3,174.1,-41.9,2.922,2.863,-0.240
O4,-173.2,122.5,-102.6,0.679,0.424,1.263
C5,61.0,122.2,-18.6,-3.321,0.388,1.391
C6,60.9,-25.5,-20.1,-1.741,-2.347,-2.224
O7,-23.0,-62.9,91.0,-2.190,-1.980,-0.297
C8,-106.4,-170.9,70.8,-0.113,-2.698,-0.045
C9,-198.1,-196.3,193.1,2.853,-0.022,-1.311
O10,-106.4,-247.7,-25.4,0.570,3.179,2.174
C11,195.4,-83.1,-0.9,-1.385,-4.104,-6.573
C12,223.2,-228.0,-51.0,1.518,4.291,1.115
C13,275.7,-112.2,-127.3,1.235,2.066,-0.485
H14,-230.8,371.9,-134.8,0.823,-0.132,2.204
H15,-288.2,326.3,18.5,-4.277,-3.616,3.073
H16,-204.1,464.1,8.8,0.878,5.946,2.108
H17,95.8,160.8,77.0,-0.061,-0.053,0.100
H18,123.4,163.0,-92.8,1.114,0.766,-1.751
H19,8.1,-65.6,-116.1,1.798,1.012,2.465
H20,-262.9,-113.0,200.8,-1.531,0.958,0.263
H21,-246.7,-292.5,185.1,-0.438,0.176,-0.563
H22,-137.3,-198.9,282.7,0.353,0.248,0.247
H23,246.3,-56.7,80.3,3.000,1.944,5.025
H24,297.2,-279.3,4.6,0.291,-1.225,0.618
H25,141.6,-273.3,-92.7,-2.761,-2.435,-1.063
H26,228.2,-81.1,-221.7,0.447,-0.638,0.878
H27,384.6,-90.8,-123.7,-1.497,-0.360,-0.072

Bond to hydrogen, length, relaxed length, force on H away from its neighbour:
C1–H14 114.3 108.6 -2.325
C1–H15 99.8 108.7 6.265
C1–H16 99.5 108.3 6.340
C5–H17 108.8 108.9 0.050
C5–H18 105.2 109.2 2.193
C6–H19 116.7 108.9 -3.190
C9–H20 105.8 108.9 1.711
C9–H21 108.1 108.3 0.082
C9–H22 108.3 108.8 0.397
C11–H23 99.4 108.2 6.157
C12–H24 105.8 107.9 1.122
C12–H25 102.2 107.9 3.717
C13–H26 110.2 108.0 -1.125
C13–H27 111.0 107.9 -1.540

CC[C@H]1NC(=O)[C@H]1C:

Energy above the relaxed shape: 563 zJ

atom,x (pm),y (pm),z (pm),Fx (nN),Fy (nN),Fz (nN)
C1,-173.0,-161.8,-84.5,4.807,-0.577,-6.776
C2,-77.4,-39.2,-99.7,4.635,-6.537,4.062
C3,-51.3,17.3,36.6,-2.651,-5.601,2.416
N4,35.1,-92.4,138.2,-1.546,22.211,-15.986
C5,124.0,6.1,143.3,1.845,-1.481,3.873
O6,220.8,18.7,210.9,4.060,-0.336,2.128
C7,65.6,105.9,61.2,-4.112,-0.269,0.121
C8,142.8,155.6,-47.3,-0.890,5.591,-2.983
H9,-176.8,-208.3,-189.1,-2.039,1.946,1.263
H10,-263.1,-138.3,-38.2,-2.434,0.163,0.914
H11,-122.6,-249.0,-51.9,0.934,-0.701,3.055
H12,-125.0,34.4,-146.0,-3.101,4.953,-4.286
H13,26.4,-63.0,-150.1,-3.666,0.402,1.249
H14,-150.6,38.4,92.7,2.781,-0.037,-1.529
H15,29.4,-163.4,180.8,-2.104,-20.084,12.014
H16,19.7,178.3,121.3,0.495,2.855,1.717
H17,214.3,227.5,-12.6,1.602,-0.329,0.545
H18,75.0,227.2,-99.2,0.630,-1.151,-0.867
H19,183.8,84.4,-113.7,0.753,-1.017,-0.926

Bond to hydrogen, length, relaxed length, force on H away from its neighbour:
C1–H9 114.5 108.8 -1.876
C1–H10 104.0 109.1 2.553
C1–H11 105.9 109.0 1.963
C2–H12 99.1 109.2 7.168
C2–H13 117.8 109.1 -3.845
C3–H14 116.0 109.3 -3.127
N4–H15 83.0 100.5 23.492
C7–H16 104.7 109.0 2.743
C8–H17 107.2 108.8 1.025
C8–H18 111.4 109.0 -0.719
C8–H19 105.6 108.9 1.560

NCC(O)(O)CCF:

Energy above the relaxed shape: 195 zJ

atom,x (pm),y (pm),z (pm),Fx (nN),Fy (nN),Fz (nN)
N1,-51.1,-190.2,-131.7,5.709,-1.714,-0.439
C2,-54.1,-109.2,-11.5,1.494,1.615,-1.721
C3,8.7,24.2,-52.4,4.639,-2.158,2.880
O4,-35.4,64.7,-170.5,-1.171,-1.127,-4.485
O5,159.5,-5.9,-58.6,-5.255,-5.482,4.649
C6,-6.0,136.1,43.9,-5.996,0.098,2.840
C7,28.6,111.1,194.5,4.688,0.314,-7.650
F8,-58.0,28.3,246.5,-2.918,-2.539,2.625
H9,-112.1,-269.5,-124.2,0.019,-0.544,0.024
H10,52.8,-224.2,-141.6,-4.406,0.827,-0.009
H11,-6.9,-144.3,79.0,-0.111,-0.708,0.159
H12,-154.9,-85.2,-2.5,-3.011,0.436,1.723
H13,-51.1,-20.2,-223.7,0.306,1.987,1.464
H14,186.2,58.3,-113.3,3.031,5.760,-5.092
H15,-119.9,159.4,40.1,2.644,-0.161,0.273
H16,41.0,222.9,6.7,1.280,1.499,-0.624
H17,129.5,64.5,182.4,-0.848,0.406,1.617
H18,33.3,205.7,240.1,-0.098,1.494,1.765

Bond to hydrogen, length, relaxed length, force on H away from its neighbour:
N1–H9 100.3 100.9 0.420
N1–H10 109.8 101.1 -4.426
C2–H11 107.9 109.0 0.315
C2–H12 104.0 108.8 3.168
O4–H13 101.4 97.0 -2.479
O5–H14 88.5 96.2 8.243
C6–H15 116.3 109.1 -2.630
C6–H16 105.5 109.2 2.024
C7–H17 111.8 108.8 -1.110
C7–H18 105.1 108.8 2.106

CC(C)(C)[C@H]1C=CCC[C@H]1B(O)O:

Energy above the relaxed shape: 452 zJ

atom,x (pm),y (pm),z (pm),Fx (nN),Fy (nN),Fz (nN)
C1,105.6,64.9,-260.6,3.050,-8.102,6.716
C2,6.8,72.3,-141.5,-1.926,-9.278,-5.065
C3,7.2,201.5,-84.7,2.896,3.088,9.790
C4,-141.9,42.1,-205.8,5.287,2.464,-1.712
C5,39.2,-58.7,-49.6,-1.801,7.887,3.772
C6,170.0,-35.3,21.7,1.036,-1.627,2.459
C7,195.9,-83.0,147.8,0.375,-0.561,-2.114
C8,95.3,-170.5,226.2,2.011,4.760,2.115
C9,-27.0,-203.2,145.4,-2.640,9.067,5.251
C10,-74.1,-75.3,58.1,-1.029,-6.589,-2.463
B11,-134.0,34.6,145.3,8.157,2.495,4.243
O12,-48.0,103.1,245.7,-0.313,-5.163,-5.180
O13,-255.2,78.4,142.3,-5.919,1.112,-0.373
H14,210.4,74.7,-218.7,-1.727,0.303,-1.475
H15,81.4,131.9,-326.2,-1.472,6.577,-6.108
H16,100.0,-36.6,-311.5,0.088,1.768,1.073
H17,0.6,281.5,-150.2,-0.599,2.111,-2.522
H18,-71.6,215.3,-3.0,1.415,-0.099,-1.869
H19,109.8,223.1,-23.5,-3.433,-0.905,-2.171
H20,-147.5,-58.4,-248.0,-0.034,0.227,0.113
H21,-147.1,120.6,-287.8,-0.983,-1.630,1.522
H22,-208.9,57.3,-126.5,-2.116,0.448,0.917
H23,37.6,-144.4,-107.3,0.197,-2.473,-2.366
H24,246.8,20.4,-32.1,-0.205,-0.250,0.494
H25,297.8,-69.6,193.7,-2.025,0.101,-0.782
H26,150.6,-258.1,260.2,-0.422,-0.133,0.286
H27,73.1,-99.7,317.0,0.129,-2.685,-2.081
H28,-3.0,-275.7,86.5,1.603,-7.108,-6.164
H29,-108.7,-230.8,211.1,-0.181,-0.502,0.119
H30,-166.8,-121.7,1.0,2.485,1.410,1.250
H31,-99.9,164.9,289.0,-2.345,2.921,2.121
H32,-316.2,30.6,84.9,0.442,0.362,0.201

Bond to hydrogen, length, relaxed length, force on H away from its neighbour:
C1–H14 113.3 108.9 -2.117
C1–H15 96.8 109.1 9.056
C1–H16 113.7 109.2 -2.063
C3–H17 103.6 109.1 3.263
C3–H18 114.3 109.0 -2.322
C3–H19 121.4 108.9 -4.157
C4–H20 109.1 109.2 -0.251
C4–H21 113.6 109.1 -2.179
C4–H22 104.9 109.0 2.109
C5–H23 103.3 110.0 3.369
C6–H24 109.1 108.2 -0.516
C7–H25 112.6 108.4 -2.140
C8–H26 109.0 109.2 -0.018
C8–H27 117.3 109.2 -3.257
C9–H28 96.4 109.4 9.507
C9–H29 108.4 109.2 0.336
C10–H30 118.3 109.6 -3.102
O12–H31 91.6 96.0 4.303
O13–H32 96.4 95.6 -0.579

COC/N=C\C=C\S:

Energy above the relaxed shape: 144 zJ

atom,x (pm),y (pm),z (pm),Fx (nN),Fy (nN),Fz (nN)
C1,43.2,-311.4,81.8,-0.039,-0.201,-0.044
O2,-11.7,-205.9,158.3,0.642,0.935,-0.553
C3,2.8,-82.2,95.4,4.311,0.212,-1.013
N4,-74.0,-76.4,-27.3,0.755,-0.168,0.354
C5,-81.0,34.7,-89.6,0.076,0.265,0.020
C6,-19.3,161.8,-53.0,0.040,-0.102,-0.009
C7,-35.5,269.6,-131.2,-0.008,0.036,-0.022
S8,28.9,429.4,-107.2,-0.016,-0.038,0.020
H9,150.1,-295.0,64.8,-0.035,0.094,0.035
H10,-7.3,-320.4,-14.4,0.001,0.017,-0.009
H11,29.5,-402.4,139.2,-0.032,-0.007,0.016
H12,140.7,-58.1,66.3,-6.096,-1.049,1.330
H13,-32.3,-8.2,167.7,0.484,0.049,-0.082
H14,-139.6,35.8,-181.3,-0.076,-0.014,0.010
H15,40.1,168.3,37.2,0.007,-0.037,-0.006
H16,-94.8,262.3,-221.6,-0.013,0.005,-0.025
H17,92.0,403.5,8.0,-0.001,0.001,-0.020

Bond to hydrogen, length, relaxed length, force on H away from its neighbour:
C1–H9 109.5 109.5 -0.026
C1–H10 109.0 109.0 0.006
C1–H11 108.5 108.5 0.018
C3–H12 143.0 110.0 -6.327
C3–H13 109.2 109.2 -0.177
C5–H14 108.8 108.8 0.032
C6–H15 108.2 108.2 -0.003
C7–H16 108.4 108.4 0.028
S8–H17 133.9 133.9 -0.018